## Computed vibrations (isolated molecules, harmonic)

### CC(C)[C@@](N)(C#N)CC(C)(C)C, C10H20N2

Frequencies (harmonic, cm-1): 56, 73, 101, 143, 154, 169, 208, 214, 228, 253, 266, 296, 299, 317, 327, 348, 372, 396, 405, 421, 448, 470, 498, 605, 636, 727, 759, 849, 883, 914, 936, 941, 947, 955, 965, 977, 991, 1022, 1052, 1072, 1130, 1153, 1197, 1211, 1245, 1253, 1284, 1308, 1334, 1353, 1372, 1392, 1404, 1412, 1414, 1428, 1440, 1473, 1486, 1489, 1491, 1497, 1508, 1514, 1516, 1516, 1521, 1528, 1669, 2266, 3024, 3030, 3032, 3037, 3038, 3041, 3050, 3088, 3100, 3101, 3104, 3108, 3111, 3114, 3116, 3120, 3132, 3138, 3519, 3599
Zero-point energy: 181.7 kcal/mol
Entropy at 298.15 K (vibrations below 60 cm^-1 counted as 60): 491.1 J/(mol K)
Rotational constants (GHz): 1.408, 0.606, 0.583

### CC(C)[C@@](N)(C#N)C[C@@H]1CO1, C8H14N2O

Frequencies (harmonic, cm-1): 67, 75, 98, 121, 140, 194, 223, 244, 271, 302, 318, 328, 354, 403, 429, 445, 500, 569, 639, 730, 826, 865, 878, 881, 913, 937, 967, 984, 997, 1033, 1097, 1103, 1138, 1165, 1178, 1195, 1201, 1230, 1268, 1290, 1298, 1358, 1366, 1387, 1407, 1424, 1454, 1483, 1501, 1504, 1519, 1524, 1534, 1661, 2268, 3035, 3038, 3047, 3054, 3108, 3110, 3118, 3121, 3124, 3133, 3140, 3205, 3510, 3592
Zero-point energy: 135.3 kcal/mol
Entropy at 298.15 K (vibrations below 60 cm^-1 counted as 60): 452.2 J/(mol K)
Rotational constants (GHz): 1.693, 0.747, 0.619

### CC(C)[C@@](N)(C#N)Cc1ccc(C#N)cc1, C13H15N3

Frequencies (harmonic, cm-1): 36, 47, 63, 74, 120, 140, 147, 174, 189, 227, 240, 273, 306, 310, 358, 376, 404, 410, 417, 448, 468, 489, 548, 559, 598, 632, 655, 694, 718, 764, 834, 848, 859, 887, 891, 924, 938, 977, 980, 993, 1004, 1015, 1042, 1119, 1132, 1154, 1199, 1202, 1218, 1221, 1241, 1255, 1293, 1321, 1346, 1353, 1365, 1373, 1413, 1430, 1446, 1484, 1497, 1508, 1516, 1527, 1548, 1611, 1660, 1666, 2268, 2281, 3038, 3041, 3049, 3062, 3113, 3118, 3120, 3123, 3132, 3188, 3192, 3210, 3212, 3507, 3592
Zero-point energy: 160.7 kcal/mol
Entropy at 298.15 K (vibrations below 60 cm^-1 counted as 60): 526.2 J/(mol K)
Rotational constants (GHz): 1.430, 0.251, 0.241

### CC(C)[C@@](N)(C#N)Cc1ccco1, C10H14N2O

Frequencies (harmonic, cm-1): 36, 73, 82, 105, 140, 172, 220, 228, 244, 291, 293, 306, 348, 361, 391, 428, 493, 569, 610, 620, 652, 712, 748, 771, 829, 833, 884, 890, 902, 922, 941, 952, 978, 1019, 1027, 1045, 1080, 1109, 1150, 1181, 1196, 1211, 1230, 1256, 1294, 1314, 1357, 1366, 1391, 1407, 1425, 1430, 1479, 1500, 1505, 1520, 1527, 1545, 1640, 1664, 2269, 3032, 3043, 3048, 3060, 3106, 3118, 3121, 3125, 3141, 3258, 3268, 3291, 3503, 3588
Zero-point energy: 142.8 kcal/mol
Entropy at 298.15 K (vibrations below 60 cm^-1 counted as 60): 472.3 J/(mol K)
Rotational constants (GHz): 1.229, 0.623, 0.523

### CC(C)C[C@@](N)(Br)C#N, C6H11BrN2

Frequencies (harmonic, cm-1): 50, 106, 133, 149, 185, 219, 239, 273, 286, 334, 348, 389, 403, 430, 467, 594, 689, 765, 801, 852, 895, 933, 975, 980, 1033, 1120, 1158, 1205, 1237, 1298, 1322, 1371, 1375, 1400, 1410, 1429, 1480, 1494, 1502, 1512, 1522, 1667, 2291, 3029, 3035, 3044, 3047, 3098, 3104, 3109, 3116, 3133, 3527, 3623
Zero-point energy: 104.6 kcal/mol
Entropy at 298.15 K (vibrations below 60 cm^-1 counted as 60): 431.1 J/(mol K)
Rotational constants (GHz): 1.716, 0.677, 0.570

### CC(C)C[C@@](N)(C#N)CF, C7H13FN2

Frequencies (harmonic, cm-1): 56, 99, 114, 149, 181, 199, 239, 249, 272, 298, 327, 342, 388, 414, 455, 461, 595, 673, 719, 842, 870, 907, 933, 952, 971, 984, 1048, 1090, 1108, 1139, 1189, 1208, 1221, 1283, 1303, 1335, 1351, 1378, 1404, 1411, 1428, 1432, 1486, 1494, 1502, 1504, 1514, 1519, 1659, 2275, 3019, 3029, 3032, 3037, 3074, 3084, 3104, 3110, 3116, 3126, 3142, 3502, 3588
Zero-point energy: 124.3 kcal/mol
Entropy at 298.15 K (vibrations below 60 cm^-1 counted as 60): 435.8 J/(mol K)
Rotational constants (GHz): 1.813, 0.874, 0.784